Reaction thermochemistry, computed (isolated molecules, 298.15 K, ±3 kJ/mol)

reaction	type	ΔH (kJ/mol)
CC(=O)C=CO[Si](C)(C)C + ClCl = C[Si](C)(C)OC=CC(=O)CCl + Cl	chlorination of a saturated carbon	-106.5
CC(=O)C=CO[Si](C)(C)C + ClCl = CC(=O)C=CO[Si](C)(C)CCl + Cl	chlorination of a saturated carbon	-103.3
CC(=O)C=CO[Si](C)(C)C + Br = CC(=O)CC(Br)O[Si](C)(C)C	addition of hydrogen bromide to the C=C bond	-61.2
CC(=O)C=CO[Si](C)(C)C + O = CC(=O)C(O)CO[Si](C)(C)C	addition of water to the C=C bond	-29.7
C=CC1CCN(C(F)(F)F)C(=O)C1 + O = O=C1CC(CCO)CCN1C(F)(F)F	addition of water to the C=C bond	-35.6
C=CC1CCN(C(F)(F)F)C(=O)C1 + Cl = O=C1CC(CCCl)CCN1C(F)(F)F	addition of hydrogen chloride to the C=C bond	-61.1
C=CC1CCN(C(F)(F)F)C(=O)C1 + O = CC(O)C1CCN(C(F)(F)F)C(=O)C1	addition of water to the C=C bond	-50.8
C=CC1CCN(C(F)(F)F)C(=O)C1 + [H][H] = CCC1CCN(C(F)(F)F)C(=O)C1	hydrogenation of the C=C bond	-126.7
CCc1ccc2cccc(C(C)(C)C)c2c1 + O[N+](=O)[O-] = CCc1ccc2c([N+](=O)[O-])ccc(C(C)(C)C)c2c1 + O	nitration of the aromatic ring with nitric acid	-113.5
CCc1ccc2cccc(C(C)(C)C)c2c1 + ClCl = CCc1ccc2cc(Cl)cc(C(C)(C)C)c2c1 + Cl	chlorination of the aromatic ring	-125.8
CCc1ccc2cccc(C(C)(C)C)c2c1 + C = CC + CCc1ccc2cccc(C(C)C)c2c1	exchange of groups with methane	-1.0
CCc1ccc2cccc(C(C)(C)C)c2c1 + ClCl = CCc1ccc2ccc(Cl)c(C(C)(C)C)c2c1 + Cl	chlorination of the aromatic ring	-79.9
COc1n[nH]c2ccccc12 + O[N+](=O)[O-] = COc1n[nH]c2c([N+](=O)[O-])cccc12 + O	nitration of the aromatic ring with nitric acid	-137.9
COc1n[nH]c2ccccc12 + ClCl = COc1n[nH]c2cccc(Cl)c12 + Cl	chlorination of the aromatic ring	-117.1
COc1n[nH]c2ccccc12 + ClCl = ClCOc1n[nH]c2ccccc12 + Cl	chlorination of a saturated carbon	-122.0
COc1n[nH]c2ccccc12 + O[N+](=O)[O-] = COc1n[nH]c2cc([N+](=O)[O-])ccc12 + O	nitration of the aromatic ring with nitric acid	-127.6
CC#CC1C(=O)NC(=O)C1c1ccncc1 + C = C#CC1C(=O)NC(=O)C1c1ccncc1 + CC	exchange of groups with methane	32.8
CC#CC1C(=O)NC(=O)C1c1ccncc1 + ClCl = CC#CC1C(=O)NC(=O)C1c1ccnc(Cl)c1 + Cl	chlorination of the aromatic ring	-128.5
CC#CC1C(=O)NC(=O)C1c1ccncc1 + O[N+](=O)[O-] = CC#CC1C(=O)NC(=O)C1c1ccnc([N+](=O)[O-])c1 + O	nitration of the aromatic ring with nitric acid	-119.5
CC#CC1C(=O)NC(=O)C1c1ccncc1 + ClCl = O=C1NC(=O)C(c2ccncc2)C1C#CCCl + Cl	chlorination of a saturated carbon	-100.0